## Enthalpies of isomers of C8H17NOSi, computed (gas phase, 298.15 K, ±0.5 kcal/mol)

isomer	ΔH relative to the lowest isomer listed (kcal/mol)
CC[Si@](C)(CC(N)=O)C1CC1	0.0
C[Si](C)(C)[C@]1(C=O)CCNC1	3.7
CC(=O)NC[Si](C)(C)C1CC1	5.5